Computed conformers (gas phase, atoms numbered as in the SMILES, hydrogens last, ±0.004 eV):

Cc1ccc2ccc(O[C@@H]3CN[C@@H]4CC[C@@H]43)nc2c1S:

conformer,shape,energy above the lowest (eV)
1,C7-C8-O9-C10 -179°; C8-O9-C10-C11 -171°; C18-C19-S20-H38 1°,0.000
2,C7-C8-O9-C10 179°; C8-O9-C10-C11 -176°; C18-C19-S20-H38 1°,0.027
3,C7-C8-O9-C10 -177°; C8-O9-C10-C11 -79°; C18-C19-S20-H38 -1°,0.028
4,C7-C8-O9-C10 -180°; C8-O9-C10-C11 -81°; C18-C19-S20-H38 0°,0.094

Cc1ccc2ccc(O[C@@H]3CN[C@H]4CC[C@@H]43)nc2c1S:

conformer,shape,energy above the lowest (eV)
1,C7-C8-O9-C10 178°; C8-O9-C10-C11 -176°; C18-C19-S20-H38 0°,0.000
2,C7-C8-O9-C10 -178°; C8-O9-C10-C11 -77°; C18-C19-S20-H38 0°,0.034
3,C7-C8-O9-C10 179°; C8-O9-C10-C11 -176°; C18-C19-S20-H38 0°,0.045
4,C7-C8-O9-C10 -180°; C8-O9-C10-C11 -75°; C18-C19-S20-H38 0°,0.079

CP(C)COC(=O)/C=C/c1ccc(Cl)cc1:

conformer,shape,energy above the lowest (eV)
1,C1-P2-C4-O5 -50°; P2-C4-O5-C6 100°; C4-O5-C6-O7 2°; O5-C6-C8-C9 178°; C8-C9-C10-C11 176°,0.000
2,C1-P2-C4-O5 -50°; P2-C4-O5-C6 102°; C4-O5-C6-O7 2°; O5-C6-C8-C9 -178°; C8-C9-C10-C11 -168°,0.003
3,C1-P2-C4-O5 51°; P2-C4-O5-C6 -101°; C4-O5-C6-O7 -2°; O5-C6-C8-C9 0°; C8-C9-C10-C11 -173°,0.030
4,C1-P2-C4-O5 51°; P2-C4-O5-C6 -180°; C4-O5-C6-O7 0°; O5-C6-C8-C9 0°; C8-C9-C10-C11 -5°,0.054
5,C1-P2-C4-O5 83°; P2-C4-O5-C6 -100°; C4-O5-C6-O7 -1°; O5-C6-C8-C9 180°; C8-C9-C10-C11 -176°,0.079